**Effects of one substituent, calculated (gas phase, 298.15 K, from a machine-learned potential, ±0.02 eV)**

**Bond dissociation enthalpy**

| substituent | molecule | product | bond dissociation enthalpy (eV) |
| --- | --- | --- | --- |
| methyl | CNC(=O)NCC(=O)O | CNC(=O)[N]CC(=O)O + [H] | 4.442 |
| ethyl | CCNC(=O)NCC(=O)O | CCNC(=O)[N]CC(=O)O + [H] | 4.448 |
| 2-oxopropyl | CC(=O)CNC(=O)NCC(=O)O | CC(=O)CNC(=O)[N]CC(=O)O + [H] | 4.492 |
| 2-hydroxyethyl | O=C(O)CNC(=O)NCCO | O=C(O)C[N]C(=O)NCCO + [H] | 4.502 |
| H | NC(=O)NCC(=O)O | NC(=O)[N]CC(=O)O + [H] | 4.540 |
| difluoromethyl | O=C(O)CNC(=O)NC(F)F | O=C(O)C[N]C(=O)NC(F)F + [H] | 4.622 |
| methoxymethyl | COCNC(=O)NCC(=O)O | COCNC(=O)[N]CC(=O)O + [H] | 4.634 |
| trifluoromethoxy | O=C(O)CNC(=O)NOC(F)(F)F | O=C(O)C[N]C(=O)NOC(F)(F)F + [H] | 4.777 |

| substituent | molecule | product | bond dissociation enthalpy (eV) |
| --- | --- | --- | --- |
| carboxy | O=C(O)c1ccc[nH]1 | O=C(O)c1c[c]c[nH]1 + [H] | 5.138 |
| dimethylamino | CN(C)c1ccc[nH]1 | CN(C)c1c[c]c[nH]1 + [H] | 5.153 |
| amino | Nc1ccc[nH]1 | Nc1c[c]c[nH]1 + [H] | 5.154 |
| methoxy | COc1ccc[nH]1 | COc1c[c]c[nH]1 + [H] | 5.165 |
| ethyl | CCc1ccc[nH]1 | CCc1c[c]c[nH]1 + [H] | 5.165 |
| cyclopropyl | c1c[nH]c(C2CC2)c1 | [c]1c[nH]c(C2CC2)c1 + [H] | 5.166 |
| aminomethyl | NCc1ccc[nH]1 | NCc1c[c]c[nH]1 + [H] | 5.166 |
| isopropyl | CC(C)c1ccc[nH]1 | CC(C)c1c[c]c[nH]1 + [H] | 5.168 |
| tert-butyl | CC(C)(C)c1ccc[nH]1 | CC(C)(C)c1c[c]c[nH]1 + [H] | 5.168 |
| benzyl | c1ccc(Cc2ccc[nH]2)cc1 | [c]1c[nH]c(Cc2ccccc2)c1 + [H] | 5.168 |
| hydroxy | Oc1ccc[nH]1 | Oc1c[c]c[nH]1 + [H] | 5.168 |
| methylthio | CSc1ccc[nH]1 | CSc1c[c]c[nH]1 + [H] | 5.169 |
| methyl | Cc1ccc[nH]1 | Cc1c[c]c[nH]1 + [H] | 5.169 |
| mercapto | Sc1ccc[nH]1 | Sc1c[c]c[nH]1 + [H] | 5.170 |
| H | c1cc[nH]c1 | [c]1cc[nH]c1 + [H] | 5.174 |
| bromo | Brc1ccc[nH]1 | Brc1c[c]c[nH]1 + [H] | 5.176 |
| phenyl | c1ccc(-c2ccc[nH]2)cc1 | [c]1c[nH]c(-c2ccccc2)c1 + [H] | 5.177 |
| hydroxymethyl | OCc1ccc[nH]1 | OCc1c[c]c[nH]1 + [H] | 5.177 |
| fluoro | Fc1ccc[nH]1 | Fc1c[c]c[nH]1 + [H] | 5.178 |
| acetamido | CC(=O)Nc1ccc[nH]1 | CC(=O)Nc1c[c]c[nH]1 + [H] | 5.180 |
| chloro | Clc1ccc[nH]1 | Clc1c[c]c[nH]1 + [H] | 5.180 |
| acetoxy | CC(=O)Oc1ccc[nH]1 | CC(=O)Oc1c[c]c[nH]1 + [H] | 5.182 |
| acetyl | CC(=O)c1ccc[nH]1 | CC(=O)c1c[c]c[nH]1 + [H] | 5.182 |
| vinyl | C=Cc1ccc[nH]1 | C=Cc1c[c]c[nH]1 + [H] | 5.182 |
| methoxycarbonyl | COC(=O)c1ccc[nH]1 | COC(=O)c1c[c]c[nH]1 + [H] | 5.186 |
| ethynyl | C#Cc1ccc[nH]1 | C#Cc1c[c]c[nH]1 + [H] | 5.186 |
| formyl | O=Cc1ccc[nH]1 | O=Cc1c[c]c[nH]1 + [H] | 5.190 |
| methylsulfonyl | CS(=O)(=O)c1ccc[nH]1 | CS(=O)(=O)c1c[c]c[nH]1 + [H] | 5.193 |
| trifluoromethyl | FC(F)(F)c1ccc[nH]1 | FC(F)(F)c1c[c]c[nH]1 + [H] | 5.202 |
| nitro | O=[N+]([O-])c1ccc[nH]1 | O=[N+]([O-])c1c[c]c[nH]1 + [H] | 5.206 |
| cyano | N#Cc1ccc[nH]1 | N#Cc1c[c]c[nH]1 + [H] | 5.210 |

**Deprotonation enthalpy**

| substituent | molecule | product | deprotonation enthalpy (eV) |
| --- | --- | --- | --- |
| carboxy | COCS(=O)(=O)NCC(=O)O | COCS(=O)(=O)[N-]CC(=O)O | 14.212 |
| methylsulfonyl | COCS(=O)(=O)NCS(C)(=O)=O | COCS(=O)(=O)[N-]CS(C)(=O)=O | 14.253 |
| nitro | COCS(=O)(=O)NC[N+](=O)[O-] | COCS(=O)(=O)[N-]C[N+](=O)[O-] | 14.290 |
| cyano | COCS(=O)(=O)NCC#N | COCS(=O)(=O)[N-]CC#N | 14.382 |
| chloro | COCS(=O)(=O)NCCl | COCS(=O)(=O)[N-]CCl | 14.435 |
| carbamoyl | COCS(=O)(=O)NCC(N)=O | COCS(=O)(=O)[N-]CC(N)=O | 14.474 |
| trifluoromethyl | COCS(=O)(=O)NCC(F)(F)F | COCS(=O)(=O)[N-]CC(F)(F)F | 14.487 |
| formyl | COCS(=O)(=O)NCC=O | COCS(=O)(=O)[N-]CC=O | 14.588 |
| fluoro | COCS(=O)(=O)NCF | COCS(=O)(=O)[N-]CF | 14.611 |
| acetamido | COCS(=O)(=O)NCNC(C)=O | COCS(=O)(=O)[N-]CNC(C)=O | 14.639 |
| acetoxy | COCS(=O)(=O)NCOC(C)=O | COCS(=O)(=O)[N-]COC(C)=O | 14.672 |
| methylthio | COCS(=O)(=O)NCSC | COCS(=O)(=O)[N-]CSC | 14.684 |
| acetyl | COCS(=O)(=O)NCC(C)=O | COCS(=O)(=O)[N-]CC(C)=O | 14.690 |
| hydroxymethyl | COCS(=O)(=O)NCCO | COCS(=O)(=O)[N-]CCO | 14.740 |
| mercapto | COCS(=O)(=O)NCS | COCS(=O)(=O)[N-]CS | 14.749 |
| hydroxy | COCS(=O)(=O)NCO | COCS(=O)(=O)[N-]CO | 14.750 |
| methoxy | COCNS(=O)(=O)COC | COC[N-]S(=O)(=O)COC | 14.803 |
| ethynyl | C#CCNS(=O)(=O)COC | C#CC[N-]S(=O)(=O)COC | 14.829 |
| dimethylamino | COCS(=O)(=O)NCN(C)C | COCS(=O)(=O)[N-]CN(C)C | 14.832 |
| amino | COCS(=O)(=O)NCN | COCS(=O)(=O)[N-]CN | 14.834 |
| aminomethyl | COCS(=O)(=O)NCCN | COCS(=O)(=O)[N-]CCN | 14.839 |
| phenyl | COCS(=O)(=O)NCc1ccccc1 | COCS(=O)(=O)[N-]Cc1ccccc1 | 14.877 |
| benzyl | COCS(=O)(=O)NCCc1ccccc1 | COCS(=O)(=O)[N-]CCc1ccccc1 | 14.880 |
| methoxycarbonyl | COCS(=O)(=O)NCC(=O)OC | COCS(=O)(=O)[N-]CC(=O)OC | 14.893 |
| tert-butyl | COCS(=O)(=O)NCC(C)(C)C | COCS(=O)(=O)[N-]CC(C)(C)C | 14.895 |
| vinyl | C=CCNS(=O)(=O)COC | C=CC[N-]S(=O)(=O)COC | 14.896 |
| cyclopropyl | COCS(=O)(=O)NCC1CC1 | COCS(=O)(=O)[N-]CC1CC1 | 14.912 |
| isopropyl | COCS(=O)(=O)NCC(C)C | COCS(=O)(=O)[N-]CC(C)C | 14.937 |
| ethyl | CCCNS(=O)(=O)COC | CCC[N-]S(=O)(=O)COC | 14.958 |
| methyl | CCNS(=O)(=O)COC | CC[N-]S(=O)(=O)COC | 15.002 |
| H | CNS(=O)(=O)COC | C[N-]S(=O)(=O)COC | 15.028 |